# Electron affinities of radicals (computed, gas phase, 298.15 K, ±2 kJ/mol)

radical: anion, electron affinity (kJ/mol)
CC#CCNC(=O)[CH]F: CC#CCNC(=O)[CH-]F, 145
CC#CC[N]C(=O)CF: CC#CC[N-]C(=O)CF, 303